Electron affinities of radicals, calculated (isolated molecules, 298.15 K, machine-learned potential, ±1.9 kJ/mol)

{"radical": "[N-]=[N+]=N[CH]C(=O)NCS", "anion": "[N-]=[N+]=N[CH-]C(=O)NCS", "electron_affinity_kj_per_mol": 188.2}
{"radical": "[N-]=[N+]=NCC(=O)[N]CS", "anion": "[N-]=[N+]=NCC(=O)[N-]CS", "electron_affinity_kj_per_mol": 332.7}
{"radical": "[N-]=[N+]=NCC(=O)NC[S]", "anion": "[N-]=[N+]=NCC(=O)NC[S-]", "electron_affinity_kj_per_mol": 260.1}
{"radical": "C=C(C)[CH]C(=O)NO", "anion": "C=C(C)[CH-]C(=O)NO", "electron_affinity_kj_per_mol": 194.7}
{"radical": "C=C(C)CC(=O)[N]O", "anion": "C=C(C)CC(=O)[N-]O", "electron_affinity_kj_per_mol": 243.2}
{"radical": "C=C(C)CC(=O)N[O]", "anion": "C=C(C)CC(=O)N[O-]", "electron_affinity_kj_per_mol": 166.8}
{"radical": "CC#C[CH]C(=O)NO", "anion": "CC#C[CH-]C(=O)NO", "electron_affinity_kj_per_mol": 202.3}
{"radical": "CC#CCC(=O)[N]O", "anion": "CC#CCC(=O)[N-]O", "electron_affinity_kj_per_mol": 245.4}
{"radical": "CC#CCC(=O)N[O]", "anion": "CC#CCC(=O)N[O-]", "electron_affinity_kj_per_mol": 168.2}
{"radical": "[CH2]C(=O)CCC(=O)NO", "anion": "[CH2-]C(=O)CCC(=O)NO", "electron_affinity_kj_per_mol": 260.5}
{"radical": "CC(=O)[CH]CC(=O)NO", "anion": "CC(=O)[CH-]CC(=O)NO", "electron_affinity_kj_per_mol": 256.7}
{"radical": "CC(=O)C[CH]C(=O)NO", "anion": "CC(=O)C[CH-]C(=O)NO", "electron_affinity_kj_per_mol": 223.1}
{"radical": "CC(=O)CCC(=O)[N]O", "anion": "CC(=O)CCC(=O)[N-]O", "electron_affinity_kj_per_mol": 250.9}
{"radical": "CC(=O)CCC(=O)N[O]", "anion": "CC(=O)CCC(=O)N[O-]", "electron_affinity_kj_per_mol": 182.3}
{"radical": "[CH2]C(=O)NCC(=O)NO", "anion": "[CH2-]C(=O)NCC(=O)NO", "electron_affinity_kj_per_mol": 224.1}
{"radical": "CC(=O)[N]CC(=O)NO", "anion": "CC(=O)[N-]CC(=O)NO", "electron_affinity_kj_per_mol": 339.0}
{"radical": "CC(=O)N[CH]C(=O)NO", "anion": "CC(=O)N[CH-]C(=O)NO", "electron_affinity_kj_per_mol": 187.9}
{"radical": "CC(=O)NCC(=O)[N]O", "anion": "CC(=O)NCC(=O)[N-]O", "electron_affinity_kj_per_mol": 278.0}
{"radical": "CC(=O)NCC(=O)N[O]", "anion": "CC(=O)NCC(=O)N[O-]", "electron_affinity_kj_per_mol": 221.3}
{"radical": "[CH2]C(=O)NO", "anion": "[CH2-]C(=O)NO", "electron_affinity_kj_per_mol": 196.2}
{"radical": "CC(=O)[N]O", "anion": "CC(=O)[N-]O", "electron_affinity_kj_per_mol": 227.3}
{"radical": "CC(=O)N[O]", "anion": "CC(=O)N[O-]", "electron_affinity_kj_per_mol": 151.0}
{"radical": "CC(C)[CH]C(=O)NO", "anion": "CC(C)[CH-]C(=O)NO", "electron_affinity_kj_per_mol": 190.3}
{"radical": "CC(C)CC(=O)[N]O", "anion": "CC(C)CC(=O)[N-]O", "electron_affinity_kj_per_mol": 236.2}
{"radical": "CC(C)CC(=O)N[O]", "anion": "CC(C)CC(=O)N[O-]", "electron_affinity_kj_per_mol": 160.3}
{"radical": "C[CH]C(=O)NO", "anion": "C[CH-]C(=O)NO", "electron_affinity_kj_per_mol": 173.7}
{"radical": "CCC(=O)[N]O", "anion": "CCC(=O)[N-]O", "electron_affinity_kj_per_mol": 228.1}
{"radical": "CCC(=O)N[O]", "anion": "CCC(=O)N[O-]", "electron_affinity_kj_per_mol": 152.3}